## Calculated geometry and vibrations (isolated molecules, Å, at the energy minimum)

### N#CCC(=S)c1ccc(F)cc1, C9H6FNS

Frequencies (harmonic, cm-1): 28, 67, 81, 138, 190, 289, 294, 359, 364, 416, 424, 435, 481, 521, 597, 642, 696, 739, 824, 838, 859, 900, 940, 965, 994, 1028, 1035, 1121, 1171, 1187, 1215, 1280, 1303, 1317, 1332, 1358, 1447, 1471, 1547, 1632, 1648, 2297, 3057, 3135, 3206, 3210, 3221, 3225
Zero-point energy: 79.4 kcal/mol
Entropy at 298.15 K (vibrations below 60 cm^-1 counted as 60): 429.2 J/(mol K)
Rotational constants (GHz): 1.316, 0.527, 0.400

18
N#CCC(=S)c1ccc(F)cc1
N 0.509 -3.545 0.100
C 0.981 -2.642 0.646
C 1.580 -1.493 1.327
C 1.652 -0.259 0.437
S 3.118 0.370 0.105
C 0.383 0.306 -0.048
C 0.386 1.346 -0.990
C -0.795 1.902 -1.445
C -1.993 1.411 -0.948
F -3.137 1.946 -1.383
C -2.044 0.386 -0.023
C -0.851 -0.166 0.421
H 0.993 -1.275 2.222
H 2.587 -1.754 1.640
H 1.334 1.709 -1.359
H -0.803 2.699 -2.172
H -2.999 0.030 0.334
H -0.901 -0.972 1.137

### CC(C)CC(O)=C=O, C6H10O2

Frequencies (harmonic, cm-1): 40, 70, 134, 181, 224, 248, 255, 323, 334, 370, 423, 475, 499, 684, 798, 834, 888, 935, 967, 977, 1108, 1148, 1202, 1227, 1246, 1265, 1328, 1373, 1380, 1408, 1423, 1436, 1472, 1494, 1500, 1511, 1516, 2179, 3004, 3025, 3027, 3040, 3060, 3097, 3103, 3112, 3119, 3804
Zero-point energy: 94.7 kcal/mol
Entropy at 298.15 K (vibrations below 60 cm^-1 counted as 60): 400.0 J/(mol K)
Rotational constants (GHz): 3.403, 1.139, 1.030

18
CC(C)CC(O)=C=O
C -0.413 -2.008 -0.652
C 0.279 -0.719 -0.229
C 0.761 -0.807 1.211
C -0.673 0.464 -0.426
C -0.037 1.792 -0.166
O 1.091 2.169 -0.894
C -0.427 2.585 0.816
O -0.788 3.268 1.691
H -0.757 -1.956 -1.685
H -1.281 -2.201 -0.018
H 0.259 -2.861 -0.563
H 1.145 -0.557 -0.876
H -0.085 -0.951 1.888
H 1.439 -1.650 1.342
H 1.284 0.099 1.513
H -1.538 0.348 0.234
H -1.059 0.448 -1.451
H 0.798 2.537 -1.732